A relaxed molecule, calculated positions (bohr). Atoms in the order of the SMILES, hydrogens last

atom	x (bohr)	y (bohr)	z (bohr)
F1	-5.557	-0.905	-5.175
C2	-3.396	-2.126	-4.482
F3	-3.208	-4.189	-6.009
C4	-3.579	-2.944	-1.805
C5	-2.086	-2.134	0.074
C6	-0.030	-0.325	-0.118
C7	1.320	0.402	1.897
C8	3.373	2.264	1.762
C9	3.994	3.859	3.941
O10	5.541	1.748	3.311
H11	-1.816	-0.887	-4.909
H12	-5.067	-4.296	-1.433
H13	-2.428	-2.881	1.950
H14	0.423	0.483	-1.943
H15	0.927	-0.385	3.750
H16	3.832	2.971	-0.106
H17	2.908	3.651	5.663
H18	4.847	5.690	3.625

Bonds of each atom but hydrogen, with their lengths:
F1: C2 2.577
C2: F1 2.577, F3 2.574, C4 2.805, H11 2.053
F3: C2 2.574
C4: C2 2.805, C5 2.533, H12 2.045
C5: C4 2.533, C6 2.745, H13 2.048
C6: C5 2.745, C7 2.532, H14 2.047
C7: C6 2.532, C8 2.775, H15 2.051
C8: C7 2.775, C9 2.771, O10 2.714, H16 2.049
C9: C8 2.771, O10 2.692, H17 2.046, H18 2.045
O10: C8 2.714, C9 2.692

Double bonds: C4=C5, C6=C7

SMILES: FC(F)/C=C\C=C\[C@H]1CO1